Effects of one substituent, computed (gas phase, 298.15 K, from a machine-learned potential, ±0.6 kcal/mol):

**Bond dissociation enthalpy**

substituent	molecule	product	bond dissociation enthalpy (kcal/mol)
formyl	O=CC(F)NC(=O)c1ccccc1	O=[C]NC(F)C=O + [c]1ccccc1	103.0
ethyl	CCC(F)NC(=O)c1ccccc1	CCC(F)N[C]=O + [c]1ccccc1	101.6
aminomethyl	NCC(F)NC(=O)c1ccccc1	NCC(F)N[C]=O + [c]1ccccc1	101.8
carboxy	O=C(NC(F)C(=O)O)c1ccccc1	O=[C]NC(F)C(=O)O + [c]1ccccc1	103.0
benzyl	O=C(NC(F)Cc1ccccc1)c1ccccc1	O=[C]NC(F)Cc1ccccc1 + [c]1ccccc1	102.3
methoxycarbonyl	COC(=O)C(F)NC(=O)c1ccccc1	COC(=O)C(F)N[C]=O + [c]1ccccc1	102.7
isopropyl	CC(C)C(F)NC(=O)c1ccccc1	CC(C)C(F)N[C]=O + [c]1ccccc1	101.5
methylsulfonyl	CS(=O)(=O)C(F)NC(=O)c1ccccc1	CS(=O)(=O)C(F)N[C]=O + [c]1ccccc1	104.0

substituent	molecule	product	bond dissociation enthalpy (kcal/mol)
hydroxy	O=[N+]([O-])CNCO	O=[N+]([O-])CN[CH]O + [H]	96.6
dimethylamino	CN(C)CNC[N+](=O)[O-]	CN(C)[CH]NC[N+](=O)[O-] + [H]	92.9
ethynyl	C#CCNC[N+](=O)[O-]	C#C[CH]NC[N+](=O)[O-] + [H]	82.7
hydroxymethyl	O=[N+]([O-])CNCCO	O=[N+]([O-])CN[CH]CO + [H]	95.5
isopropyl	CC(C)CNC[N+](=O)[O-]	CC(C)[CH]NC[N+](=O)[O-] + [H]	94.2
methoxycarbonyl	COC(=O)CNC[N+](=O)[O-]	COC(=O)[CH]NC[N+](=O)[O-] + [H]	83.8
methylsulfonyl	CS(=O)(=O)CNC[N+](=O)[O-]	CS(=O)(=O)[CH]NC[N+](=O)[O-] + [H]	91.4
trifluoromethyl	O=[N+]([O-])CNCC(F)(F)F	O=[N+]([O-])CN[CH]C(F)(F)F + [H]	94.9

**Hydrogenation of the C=O bond with [H][H]**

substituent	molecule	product	reaction enthalpy (kcal/mol)
silyl	Cc1ccc(CC(=O)C[SiH3])cc1	Cc1ccc(CC(O)C[SiH3])cc1	-13.5
H	CC(=O)Cc1ccc(C)cc1	Cc1ccc(CC(C)O)cc1	-14.5
difluoromethyl	Cc1ccc(CC(=O)CC(F)F)cc1	Cc1ccc(CC(O)CC(F)F)cc1	-17.6
carbamoyl	Cc1ccc(CC(=O)CC(N)=O)cc1	Cc1ccc(CC(O)CC(N)=O)cc1	-16.9
cyclobutyl	Cc1ccc(CC(=O)CC2CCC2)cc1	Cc1ccc(CC(O)CC2CCC2)cc1	-15.0
cyano	Cc1ccc(CC(=O)CC#N)cc1	Cc1ccc(CC(O)CC#N)cc1	-17.5